Geometry (computed, isolated molecules, Å, at the energy minimum)

CC(=O)[C@H]1C=C[C@@H](CO)C=C1, C9H12O2:

Rotational constants (GHz): 1.818, 0.899, 0.812

23
CC(=O)[C@H]1C=C[C@@H](CO)C=C1 C9H12O2
C 1.2827 -1.6373 2.4384
C 0.3566 -1.2930 1.3058
O -0.8473 -1.3554 1.4172
C 1.0165 -0.8346 -0.0020
C 0.1405 -1.1490 -1.1744
C -0.5529 -0.2192 -1.8277
C -0.5454 1.2326 -1.4575
C -1.9037 1.6304 -0.8509
O -2.1290 1.0873 0.4248
C 0.5780 1.5627 -0.5241
C 1.2897 0.6429 0.1256
H 0.7237 -1.7322 3.3636
H 1.7788 -2.5824 2.2120
H 2.0602 -0.8806 2.5400
H 1.9686 -1.3680 -0.0850
H 0.0599 -2.1887 -1.4646
H -1.1901 -0.5101 -2.6546
H -0.4409 1.8293 -2.3704
H -2.6928 1.3406 -1.5543
H -1.9434 2.7136 -0.7333
H -1.8863 0.1524 0.4359
H 0.7962 2.6117 -0.3648
H 2.0801 0.9468 0.8004

CC(=O)[C@H]1C=C[C@H](CO)C=C1, C9H12O2:

Rotational constants (GHz): 2.607, 0.634, 0.615

23
CC(=O)[C@H]1C=C[C@H](CO)C=C1 C9H12O2
C 2.0498 0.3421 -2.0431
C 2.1025 1.2247 -0.8249
O 3.0487 1.9393 -0.5839
C 0.9050 1.1654 0.1327
C -0.4054 1.2149 -0.5946
C -1.3091 0.2367 -0.5610
C -1.1468 -1.0302 0.2213
C -2.3172 -1.2296 1.1916
O -2.4322 -0.1808 2.1299
C 0.1486 -1.0642 0.9755
C 1.0445 -0.0760 0.9679
H 1.6510 -0.6396 -1.7903
H 1.3736 0.7851 -2.7751
H 3.0420 0.2562 -2.4741
H 1.0165 2.0455 0.7706
H -0.6088 2.1100 -1.1702
H -2.2412 0.3562 -1.1008
H -1.1801 -1.8856 -0.4654
H -2.2023 -2.1956 1.6947
H -3.2560 -1.2457 0.6399
H -1.5634 -0.0283 2.5111
H 0.3324 -1.9406 1.5881
H 1.9477 -0.1598 1.5601

CC(=O)[C@H]1C=C[C@H](F)C=C1, C8H9FO:

Rotational constants (GHz): 3.086, 0.811, 0.767

19
CC(=O)[C@H]1C=C[C@H](F)C=C1 C8H9FO
C 1.8799 -0.8517 0.8908
C 1.4337 0.5549 1.1881
O 1.9731 1.2425 2.0236
C 0.2320 1.0926 0.3951
C 0.3698 0.8388 -1.0735
C -0.4394 0.0340 -1.7615
C -1.5724 -0.7054 -1.1355
F -2.7332 -0.4522 -1.8815
C -1.8262 -0.3145 0.2809
C -1.0191 0.4942 0.9667
H 2.4311 -0.8607 -0.0499
H 2.5247 -1.2030 1.6899
H 1.0222 -1.5121 0.7707
H 0.2324 2.1675 0.5874
H 1.1793 1.3469 -1.5833
H -0.3051 -0.1096 -2.8252
H -1.4165 -1.7848 -1.2135
H -2.7205 -0.7198 0.7351
H -1.2459 0.7424 1.9957